**Conformers (computed, isolated molecules, atoms numbered as in the SMILES, hydrogens last, ±0.1 kcal/mol)**

CC[C@@H]1C[C@@H](CC[C@@H]2C[C@@H]3CCCO[C@H]23)CCC[C@@H]1NC(C)=O

conformer: shape | relative energy (kcal/mol)
1: C1-C2-C3-C4 -173°; C4-C5-C6-C7 -180°; C5-C6-C7-C8 59°; C6-C7-C8-C9 168°; C18-C19-N20-C21 120° | 0.00
2: C1-C2-C3-C4 -73°; C4-C5-C6-C7 -176°; C5-C6-C7-C8 174°; C6-C7-C8-C9 -67°; C18-C19-N20-C21 79° | 0.59
3: C1-C2-C3-C4 -166°; C4-C5-C6-C7 -163°; C5-C6-C7-C8 175°; C6-C7-C8-C9 -66°; C18-C19-N20-C21 127° | 2.57
4: C1-C2-C3-C4 72°; C4-C5-C6-C7 74°; C5-C6-C7-C8 -167°; C6-C7-C8-C9 174°; C18-C19-N20-C21 105° | 3.36
5: C1-C2-C3-C4 -178°; C4-C5-C6-C7 63°; C5-C6-C7-C8 175°; C6-C7-C8-C9 -66°; C18-C19-N20-C21 156°; C9 on C10 axial; C8 on C15 axial | 3.56

CC[C@@H]1C[C@@H](CC[C@@H]2C[C@@H]3CCCO[C@H]23)CCC[C@H]1NC(C)=O

1: C1-C2-C3-C4 -76°; C4-C5-C6-C7 -168°; C5-C6-C7-C8 -174°; C6-C7-C8-C9 172°; C18-C19-N20-C21 -120°; C9 on C10 axial; C8 on C15 axial | 0.00
2: C1-C2-C3-C4 58°; C4-C5-C6-C7 -175°; C5-C6-C7-C8 54°; C6-C7-C8-C9 167°; C18-C19-N20-C21 -120° | 0.36
3: C1-C2-C3-C4 -176°; C4-C5-C6-C7 -91°; C5-C6-C7-C8 63°; C6-C7-C8-C9 172°; C18-C19-N20-C21 -83° | 0.87
4: C1-C2-C3-C4 -173°; C4-C5-C6-C7 74°; C5-C6-C7-C8 -165°; C6-C7-C8-C9 180°; C18-C19-N20-C21 -154° | 1.56
5: C1-C2-C3-C4 -75°; C4-C5-C6-C7 -171°; C5-C6-C7-C8 -179°; C6-C7-C8-C9 172°; C18-C19-N20-C21 -120° | 2.29

CC[C@@H]1C[C@@H](CCOC=O)C[C@H](Br)[C@@H]1B(O)O

1: C1-C2-C3-C4 -74°; C4-C5-C6-C7 -171°; C5-C6-C7-O8 177°; C6-C7-O8-C9 178°; C7-O8-C9-O10 0°; C2 on C3 axial; C6 on C5 equatorial; Br13 on C12 axial; B15 on C14 equatorial | 0.00
2: C1-C2-C3-C4 -176°; C4-C5-C6-C7 -173°; C5-C6-C7-O8 175°; C6-C7-O8-C9 83°; C7-O8-C9-O10 0°; C2 on C3 axial; C6 on C5 equatorial; Br13 on C12 axial; B15 on C14 equatorial | 0.22
3: C1-C2-C3-C4 56°; C4-C5-C6-C7 -55°; C5-C6-C7-O8 -57°; C6-C7-O8-C9 176°; C7-O8-C9-O10 0°; C2 on C3 equatorial; C6 on C5 axial; Br13 on C12 equatorial; B15 on C14 axial | 1.80
4: C1-C2-C3-C4 56°; C4-C5-C6-C7 -56°; C5-C6-C7-O8 83°; C6-C7-O8-C9 -180°; C7-O8-C9-O10 1°; C2 on C3 equatorial; C6 on C5 axial; Br13 on C12 equatorial; B15 on C14 axial | 2.30
5: C1-C2-C3-C4 -68°; C4-C5-C6-C7 -54°; C5-C6-C7-O8 -51°; C6-C7-O8-C9 -81°; C7-O8-C9-O10 0°; C2 on C3 equatorial; C6 on C5 axial; Br13 on C12 equatorial; B15 on C14 axial | 3.10